Enthalpies of isomers, calculated (isolated molecules, 298.15 K)

**C11H20N2O (±0.6 kcal/mol)**

isomer	ΔH relative to the lowest isomer listed (kcal/mol)
NC1(CNC2(C=O)CCC2)CCCC1	45.6
CN1CO[C@@H]2[C@@H](CC[C@H]3NCC[C@@H]23)C1	32.6
C1CN[C@@H]2CO[C@@H]3NCCC[C@H]3[C@@H]2C1	23.8
C1CN[C@@]23OCCC[C@@H]2NCC[C@@H]3C1	19.2
O=C(NC1CCCCC1)[C@@H]1CCCN1	3.5
CC(=O)N[C@@H]1CNC[C@@H]2CCCC[C@H]21	0.0

**C14H16ClNO4S (±0.3 kcal/mol)**

isomer	ΔH relative to the lowest isomer listed (kcal/mol)
O=C(O)[C@@H]1C[C@H](S(=O)(=O)c2ccc3c(c2)CCN3)C[C@@H]1Cl	1.6
O=C(O)[C@@H]1C[C@@H](S(=O)(=O)c2ccc3c(c2)CCN3)C[C@H]1Cl	0.7
O=C(O)[C@@H]1C[C@H](S(=O)(=O)c2ccc3c(c2)CCN3)C[C@H]1Cl	0.0
O=C(O)[C@@H]1C[C@@H](S(=O)(=O)c2ccc3c(c2)CCN3)C[C@@H]1Cl	0.0

**C18H26N2O3S (±0.3 kcal/mol)**

isomer	ΔH relative to the lowest isomer listed (kcal/mol)
CNC1(NC)CC[C@@H]2C[C@@H](C(C)=O)[C@]21C(=O)Cc1coc(SC)c1	26.9
CNC1(NC)CC[C@@H]2C[C@H](C(C)=O)[C@@]21C(=O)Cc1coc(SC)c1	2.8
CNC1(NC)CC[C@@H]2C[C@@H](C(C)=O)[C@@]21C(=O)Cc1coc(SC)c1	0.0

**C13H10N6O2S2 (±0.3 kcal/mol)**

isomer	ΔH relative to the lowest isomer listed (kcal/mol)
CC(=O)c1sncc1/C(=C\c1nnc(C)s1)Oc1ncncn1	2.8
CC(=O)c1sncc1/C(=C/c1nnc(C)s1)Oc1ncncn1	0.0

**C10H18O3S (±0.2 kcal/mol)**

isomer	ΔH relative to the lowest isomer listed (kcal/mol)
C=C[C@@H](O/C=C\C(C)(C)C)S(C)(=O)=O	0.8
C=C[C@@H](O/C=C/C(C)(C)C)S(C)(=O)=O	0.0

**C11H19F3N2O3 (±0.3 kcal/mol)**

isomer	ΔH relative to the lowest isomer listed (kcal/mol)
C[C@@H]1C[C@@H](C(F)(F)F)OC[C@H]1N(CC=O)CNCO	3.3
C[C@@H]1C[C@@H](C(F)(F)F)OC[C@@H]1N(CC=O)CNCO	3.1
C[C@@H]1C[C@H](C(F)(F)F)OC[C@H]1N(CC=O)CNCO	0.0

**C13H14N2O (±0.3 kcal/mol)**

isomer	ΔH relative to the lowest isomer listed (kcal/mol)
CN(/C=C\[C@@H]1CO1)Cc1ccc(C#N)cc1	3.8
CN(/C=C/[C@@H]1CO1)Cc1ccc(C#N)cc1	0.0

**C9H16O2 (±0.2 kcal/mol)**

isomer	ΔH relative to the lowest isomer listed (kcal/mol)
CC(=O)C[C@@H](O)/C=C\C(C)C	1.3
CC(=O)C[C@@H](O)/C=C/C(C)C	0.0